Enthalpies of isomers (calculated, gas phase, 298.15 K, from a machine-learned potential, ±0.2 kcal/mol):

**C4H7ClS**

isomer: ΔH relative to the lowest isomer listed (kcal/mol)
- CSC/C=C\Cl: 0.0
- CSC/C=C/Cl: 0.7

**C8H16FNO2S**

- CS(=O)(=O)[C@H]1C[C@@H](CN)CC[C@@H]1F: 0.0
- CS(=O)(=O)[C@H]1C[C@@H](CN)CC[C@H]1F: 0.4
- CS(=O)(=O)[C@H]1C[C@H](CN)CC[C@H]1F: 2.1
- CS(=O)(=O)[C@H]1C[C@H](CN)CC[C@@H]1F: 3.5